Bond dissociation enthalpies (calculated, isolated molecules, 298.15 K, ±1.7 kJ/mol)

**OCCNCS**

bond: radicals formed, bond dissociation enthalpy (kJ/mol)
- O-H: [O]CCNCS + hydrogen atom ([H]), 445
- N-H: OCC[N]CS + hydrogen atom ([H]), 405
- C-O: hydroxyl radical ([OH]) + [CH2]CNCS, 402
- C-H: O[CH]CNCS + hydrogen atom ([H]), 392
- C-H: OC[CH]NCS + hydrogen atom ([H]), 391
- C-H: OCCN[CH]S + hydrogen atom ([H]), 380
- S-H: OCCNC[S] + hydrogen atom ([H]), 365
- C-N: [CH2]CO + [NH]CS, 359
- C-C: [CH2]O + [CH2]NCS, 339
- C-N: [NH]CCO + [CH2]S, 328
- C-S: [CH2]NCCO + sulfanyl radical ([SH]), 289

**OCNCBr**

- O-H: [O]CNCBr + hydrogen atom ([H]), 449
- N-H: OC[N]CBr + hydrogen atom ([H]), 428
- C-H: OCN[CH]Br + hydrogen atom ([H]), 406
- C-H: O[CH]NCBr + hydrogen atom ([H]), 403
- C-O: hydroxyl radical ([OH]) + [CH2]NCBr, 391
- C-N: [CH2]O + [NH]CBr, 377
- C-N: [NH]CO + [CH2]Br, 373
- C-Br: [CH2]NCO + bromine atom ([Br]), 287

**OCNCC1CC1**

- C-H: OCNCC1[CH]C1 + hydrogen atom ([H]), 455
- C-H: OCNC[C]1CC1 + hydrogen atom ([H]), 448
- O-H: [O]CNCC1CC1 + hydrogen atom ([H]), 438
- N-H: OC[N]CC1CC1 + hydrogen atom ([H]), 402
- C-H: O[CH]NCC1CC1 + hydrogen atom ([H]), 396
- C-O: hydroxyl radical ([OH]) + [CH2]NCC1CC1, 382
- C-C: [CH2]NCO + [CH]1CC1, 381
- C-H: OCN[CH]C1CC1 + hydrogen atom ([H]), 380
- C-N: [CH2]O + [NH]CC1CC1, 354
- C-N: [NH]CO + [CH2]C1CC1, 339

**OCNCCl**

- O-H: [O]CNCCl + hydrogen atom ([H]), 449
- N-H: OC[N]CCl + hydrogen atom ([H]), 433
- C-H: OCN[CH]Cl + hydrogen atom ([H]), 405
- C-H: O[CH]NCCl + hydrogen atom ([H]), 404
- C-O: hydroxyl radical ([OH]) + [CH2]NCCl, 392
- C-N: [CH2]O + [NH]CCl, 373
- C-N: [NH]CO + [CH2]Cl, 366
- C-Cl: [CH2]NCO + chlorine atom ([Cl]), 343

**OCNCS**

- O-H: [O]CNCS + hydrogen atom ([H]), 442
- N-H: OC[N]CS + hydrogen atom ([H]), 407
- C-H: O[CH]NCS + hydrogen atom ([H]), 398
- C-O: hydroxyl radical ([OH]) + [CH2]NCS, 381
- C-H: OCN[CH]S + hydrogen atom ([H]), 380
- S-H: OCNC[S] + hydrogen atom ([H]), 364
- C-N: [CH2]O + [NH]CS, 356
- C-N: [NH]CO + [CH2]S, 329
- C-S: [CH2]NCO + sulfanyl radical ([SH]), 284

**SCNCBr**

- N-H: SC[N]CBr + hydrogen atom ([H]), 413
- C-H: SCN[CH]Br + hydrogen atom ([H]), 405
- C-H: S[CH]NCBr + hydrogen atom ([H]), 380
- S-H: [S]CNCBr + hydrogen atom ([H]), 366
- C-N: [NH]CS + [CH2]Br, 364
- C-N: [CH2]S + [NH]CBr, 341
- C-S: sulfanyl radical ([SH]) + [CH2]NCBr, 287
- C-Br: [CH2]NCS + bromine atom ([Br]), 280